Enthalpies of isomers, computed (isolated molecules, 298.15 K)

C8H16Si (±0.8 kJ/mol):

isomer: relative enthalpy (kJ/mol)
C[Si](C)(C)/C=C/C1CC1: 0.0
C[Si](C)(C)/C=C\C1CC1: 0.8

C8H16Si (±0.8 kJ/mol):

C=C/C(C)=C/[Si](C)(C)C: 0.0
C=C/C(C)=C\[Si](C)(C)C: 1.2

C10H11ClN2O (±3 kJ/mol):

NCCC(=O)/N=C/c1ccc(Cl)cc1: 0.0
NC[C@H]1NC(=O)[C@H]1c1ccc(Cl)cc1: 1.3

C9H10N2O2 (±2 kJ/mol):

Cc1ccc(NC(=O)NC=O)cc1: 0.0
C=C(C)[C@H]1C(=O)NC(=O)[C@@H]1CC#N: 82.4
N#C[C@H]1C(=O)NC(=O)[C@@H]1C1CCC1: 130.0
O=C1N[C@H](CO)[C@H]1c1ccncc1: 168.9
CO[C@H]1NC(=O)[C@@H]1c1ccncc1: 194.9
CO[C@H]1C(=O)N[C@@H]1c1ccncc1: 216.9
NC(=O)C[C@H](N=O)c1ccccc1: 268.6
C=CNC(=O)NOc1ccccc1: 270.7
NC(=O)[C@H](Cc1ccccc1)N=O: 273.5
C#CCNC(=O)[C@H](N)c1ccco1: 324.9
CC(=O)C[C@H](N=O)c1ccncc1: 346.0
Nc1ccc(C[C@H](C=O)N=O)cc1: 358.2